Vibrations, calculated (isolated molecules, harmonic)

O=[N+]([O-])c1ccc([C@@H]2CC[C@@H]2c2ccco2)cc1, C14H13NO3:

Harmonic vibrations (cm^-1): 29, 32, 46, 63, 84, 102, 163, 180, 217, 280, 302, 314, 390, 417, 430, 449, 517, 536, 577, 608, 634, 645, 695, 719, 731, 748, 764, 784, 818, 848, 857, 865, 870, 878, 898, 913, 953, 958, 983, 989, 995, 1025, 1030, 1035, 1058, 1088, 1109, 1130, 1135, 1164, 1186, 1203, 1220, 1227, 1232, 1254, 1264, 1275, 1280, 1327, 1347, 1364, 1379, 1387, 1433, 1446, 1491, 1511, 1536, 1550, 1581, 1642, 1649, 1653, 3069, 3074, 3075, 3087, 3126, 3138, 3186, 3201, 3233, 3234, 3257, 3268, 3291
Zero-point energy: 154.0 kcal/mol
Entropy at 298.15 K (vibrations below 60 cm^-1 counted as 60): 512.6 J/(mol K)
Rotational constants (GHz): 0.677, 0.303, 0.245

C1=CC(Oc2ccccc2)C=CO1, C11H10O2:

Harmonic vibrations (cm^-1): 36, 68, 81, 154, 229, 277, 306, 412, 420, 467, 517, 546, 592, 622, 646, 664, 704, 762, 765, 785, 834, 851, 899, 916, 948, 957, 959, 978, 996, 1004, 1018, 1035, 1048, 1057, 1103, 1149, 1170, 1198, 1241, 1266, 1316, 1327, 1359, 1360, 1374, 1428, 1454, 1490, 1531, 1634, 1651, 1677, 1734, 3029, 3183, 3190, 3205, 3208, 3212, 3212, 3218, 3236, 3240
Zero-point energy: 115.7 kcal/mol
Entropy at 298.15 K (vibrations below 60 cm^-1 counted as 60): 421.8 J/(mol K)
Rotational constants (GHz): 2.547, 0.408, 0.381